## Bond dissociation enthalpy by substituent (calculated, gas phase, 298.15 K, ±1.9 kJ/mol)

| substituent | molecule | product | bond dissociation enthalpy (kJ/mol) |
| --- | --- | --- | --- |
| aminomethyl | NCCC#CCCO | [C]#CCCN + [CH2]CO | 525.3 |
| carboxy | O=C(O)CC#CCCO | [C]#CCC(=O)O + [CH2]CO | 538.0 |
| benzyl | OCCC#CCCc1ccccc1 | [CH2]CO + [C]#CCCc1ccccc1 | 534.6 |
| amino | NCC#CCCO | [C]#CCN + [CH2]CO | 524.2 |
| dimethylamino | CN(C)CC#CCCO | [C]#CCN(C)C + [CH2]CO | 523.9 |
| bromo | OCCC#CCBr | [CH2]CO + [C]#CCBr | 532.7 |
| methoxy | COCC#CCCO | [C]#CCOC + [CH2]CO | 527.1 |
| methylsulfonyl | CS(=O)(=O)CC#CCCO | [C]#CCS(C)(=O)=O + [CH2]CO | 543.1 |
| cyclopropyl | OCCC#CCC1CC1 | [CH2]CO + [C]#CCC1CC1 | 527.7 |
| carbamoyl | NC(=O)CC#CCCO | [C]#CCC(N)=O + [CH2]CO | 530.5 |
| acetoxy | CC(=O)OCC#CCCO | [C]#CCOC(C)=O + [CH2]CO | 537.1 |
| mercapto | OCCC#CCS | [CH2]CO + [C]#CCS | 529.2 |
| acetyl | CC(=O)CC#CCCO | [C]#CCC(C)=O + [CH2]CO | 534.1 |
| nitro | O=[N+]([O-])CC#CCCO | [C]#CC[N+](=O)[O-] + [CH2]CO | 541.9 |
| vinyl | C=CCC#CCCO | [C]#CCC=C + [CH2]CO | 527.9 |
| acetamido | CC(=O)NCC#CCCO | [C]#CCNC(C)=O + [CH2]CO | 535.8 |
| phenyl | OCCC#CCc1ccccc1 | [CH2]CO + [C]#CCc1ccccc1 | 527.4 |
| methyl | CCC#CCCO | [C]#CCC + [CH2]CO | 525.7 |
| ethynyl | C#CCC#CCCO | [C]#CCC#C + [CH2]CO | 530.0 |
| methylthio | CSCC#CCCO | [C]#CCSC + [CH2]CO | 529.2 |
| H | CC#CCCO | [C]#CC + [CH2]CO | 525.7 |
| hydroxy | OCC#CCCO | [C]#CCO + [CH2]CO | 528.1 |
| isopropyl | CC(C)CC#CCCO | [C]#CCC(C)C + [CH2]CO | 526.2 |
| ethyl | CCCC#CCCO | [C]#CCCC + [CH2]CO | 525.8 |
| fluoro | OCCC#CCF | [CH2]CO + [C]#CCF | 531.0 |
| trifluoromethyl | OCCC#CCC(F)(F)F | [CH2]CO + [C]#CCC(F)(F)F | 532.6 |
| methoxycarbonyl | COC(=O)CC#CCCO | [C]#CCC(=O)OC + [CH2]CO | 538.5 |
| tert-butyl | CC(C)(C)CC#CCCO | [C]#CCC(C)(C)C + [CH2]CO | 526.2 |
| chloro | OCCC#CCCl | [CH2]CO + [C]#CCCl | 532.0 |
| formyl | O=CCC#CCCO | [C]#CCC=O + [CH2]CO | 534.2 |
| cyano | N#CCC#CCCO | [C]#CCC#N + [CH2]CO | 532.6 |
| hydroxymethyl | OCCC#CCCO | [CH2]CO + [C]#CCCO | 523.8 |